Enthalpies of homolysis, calculated (gas phase, 298.15 K, machine-learned potential, ±2 kJ/mol):

CN=C(C)OC(F)(F)F:

| bond | radicals formed | enthalpy of homolysis (kJ/mol) |
| --- | --- | --- |
| C-F | CN=C(C)O[C](F)F + [F] | 529.2 |
| C-O | C[C]=NC + [O]C(F)(F)F | 419.7 |
| C-C | CN=[C]OC(F)(F)F + [CH3] | 392.6 |
| C-H | [CH2]C(=NC)OC(F)(F)F + [H] | 392.1 |
| C-H | [CH2]N=C(C)OC(F)(F)F + [H] | 374.7 |
| C-O | CN=C(C)[O] + F[C](F)F | 352.6 |
| C-N | [CH3] + CC(=[N])OC(F)(F)F | 332.9 |

CC(O)(S)C#N:

| bond | radicals formed | enthalpy of homolysis (kJ/mol) |
| --- | --- | --- |
| C-C | C[C](O)S + [C]#N | 447.3 |
| C-H | [CH2]C(O)(S)C#N + [H] | 437.3 |
| O-H | CC([O])(S)C#N + [H] | 435.9 |
| S-H | CC(O)([S])C#N + [H] | 371.6 |
| C-O | C[C](S)C#N + [OH] | 334.4 |
| C-C | [CH3] + N#C[C](O)S | 325.7 |
| C-S | C[C](O)C#N + [SH] | 248.3 |

CCc1cnnc(C)n1:

| bond | radicals formed | enthalpy of homolysis (kJ/mol) |
| --- | --- | --- |
| C-H | CCc1[c]nnc(C)n1 + [H] | 453.0 |
| C-C | CCc1cnn[c]n1 + [CH3] | 435.3 |
| C-H | [CH2]Cc1cnnc(C)n1 + [H] | 427.5 |
| C-C | [CH2]C + Cc1n[c]cnn1 | 408.5 |
| C-H | [CH2]c1nncc(CC)n1 + [H] | 388.8 |
| C-H | C[CH]c1cnnc(C)n1 + [H] | 365.1 |
| C-C | [CH3] + [CH2]c1cnnc(C)n1 | 333.5 |

c1nncc2oncc12:

| bond | radicals formed | enthalpy of homolysis (kJ/mol) |
| --- | --- | --- |
| C-H | [c]1noc2cnncc12 + [H] | 491.9 |
| C-H | [c]1nncc2cnoc12 + [H] | 457.7 |
| C-H | [c]1nncc2oncc12 + [H] | 455.1 |